Calculated reaction enthalpies from bond strengths (isolated molecules, 298.15 K, bond dissociation enthalpies in kcal/mol, ±0.5 kcal/mol):

O=C(O)c1cocc1C(F)(F)F + hydrogen ([H][H]) → water (O) + O=Cc1cocc1C(F)(F)F: ΔH 4.1 kcal/mol
  broken: O-C in O=C(O)c1cocc1C(F)(F)F 109.3, H-H in hydrogen ([H][H]) 104.1
  formed: O-H in water (O) 118.6, C-H in O=Cc1cocc1C(F)(F)F 90.7